Calculated electron affinities of radicals (isolated molecules, 298.15 K, ±3 kJ/mol)

radical,anion,electron affinity (kJ/mol)
COC(=O)c1cccc(C[O])c1-c1ccccc1,COC(=O)c1cccc(C[O-])c1-c1ccccc1,227
[CH2]C(=O)Oc1cccc(C(=O)OC)c1CN,[CH2-]C(=O)Oc1cccc(C(=O)OC)c1CN,226
COC(=O)c1cccc(OC(C)=O)c1C[NH],COC(=O)c1cccc(OC(C)=O)c1C[NH-],137